Computed conformers (isolated molecules, atoms numbered as in the SMILES, hydrogens last, ±0.4 kJ/mol):

C=C[C@@H](C=O)Cc1ccc(N)cc1:

conformer: shape, relative energy (kJ/mol)
1: C1-C2-C3-C4 109°; C2-C3-C4-O5 102°; C2-C3-C6-C7 170°; C3-C6-C7-C8 100°; C9-C10-N11-H23 -27°, 0.0
2: C1-C2-C3-C4 114°; C2-C3-C4-O5 119°; C2-C3-C6-C7 69°; C3-C6-C7-C8 84°; C9-C10-N11-H23 156°, 0.4
3: C1-C2-C3-C4 110°; C2-C3-C4-O5 140°; C2-C3-C6-C7 -48°; C3-C6-C7-C8 92°; C9-C10-N11-H23 156°, 1.4
4: C1-C2-C3-C4 -25°; C2-C3-C4-O5 123°; C2-C3-C6-C7 62°; C3-C6-C7-C8 81°; C9-C10-N11-H23 156°, 2.3
5: C1-C2-C3-C4 134°; C2-C3-C4-O5 11°; C2-C3-C6-C7 68°; C3-C6-C7-C8 -100°; C9-C10-N11-H23 28°, 3.3

C=C[C@@H](C=O)Cc1ccco1:

1: C1-C2-C3-C4 108°; C2-C3-C4-O5 118°; C2-C3-C6-C7 62°; C3-C6-C7-C8 -120°, 0.0
2: C1-C2-C3-C4 110°; C2-C3-C4-O5 104°; C2-C3-C6-C7 170°; C3-C6-C7-C8 106°, 1.7
3: C1-C2-C3-C4 -24°; C2-C3-C4-O5 119°; C2-C3-C6-C7 58°; C3-C6-C7-C8 -119°, 2.8
4: C1-C2-C3-C4 -24°; C2-C3-C4-O5 108°; C2-C3-C6-C7 165°; C3-C6-C7-C8 101°, 4.2
5: C1-C2-C3-C4 130°; C2-C3-C4-O5 49°; C2-C3-C6-C7 179°; C3-C6-C7-C8 110°, 6.4

C=CC[C@@H](C)C=O:

1: C1-C2-C3-C4 -118°; C2-C3-C4-C5 65°; C3-C4-C6-O7 -1°, 0.0
2: C1-C2-C3-C4 -114°; C2-C3-C4-C5 171°; C3-C4-C6-O7 -9°, 0.2
3: C1-C2-C3-C4 116°; C2-C3-C4-C5 -57°; C3-C4-C6-O7 6°, 1.0
4: C1-C2-C3-C4 -4°; C2-C3-C4-C5 175°; C3-C4-C6-O7 137°, 2.5
5: C1-C2-C3-C4 -118°; C2-C3-C4-C5 63°; C3-C4-C6-O7 113°, 2.6